Isomers (computed, isolated molecules, 298.15 K):

**C13H25N3O4 (±1.3 kJ/mol)**

isomer: ΔH relative to the lowest isomer listed (kJ/mol)
CO[C@H](C)O[C@H]1CCN[C@H]1/N=C/[C@H]1CCO[C@@](N)(O)C1: 0
CO[C@H](C)O[C@H]1CCN[C@H]1/N=C/[C@@H]1CCO[C@@](N)(O)C1: 3
CO[C@H](C)O[C@H]1CCN[C@@H]1/N=C\[C@@H]1CCO[C@](N)(O)C1: 18
CO[C@H](C)O[C@H]1CCN[C@H]1/N=C\[C@H]1CCO[C@](N)(O)C1: 32

**C4H8O2Si (±0.7 kJ/mol)**

O=CC/C(O)=C/[SiH3]: 0
O=CC/C(O)=C\[SiH3]: 4

**C14H14N6OS (±4 kJ/mol)**

CSc1nc[nH]c1C(=O)c1cc(NCc2cccnc2)n[nH]1: 0
CN(C)c1ccc(Oc2ncncn2)cc1Nc1ccns1: 37
Cc1onc2ccc(/N=N/[C@H]3CCCc4nsnc43)c(N)c12: 146

**C7H9NO4S (±1 kJ/mol)**

C=C[C@H]1C(=O)NC(=O)[C@@H]1S(C)(=O)=O: 0
C=C[C@H]1C(=O)NC(=O)[C@H]1S(C)(=O)=O: 14

**C11H18O3 (±1 kJ/mol)**

CC(=O)C[C@H](O)/C=C/C(=O)C(C)(C)C: 0
CC(=O)C[C@H](O)/C=C\C(=O)C(C)(C)C: 3

**C15H14F3N3O2S (±1.4 kJ/mol)**

FC(F)(F)O[C@H]1CCCC[C@@H]2S[C@]12Oc1ccc2ccnnc2n1: 0
FC(F)(F)O[C@H]1CCCC[C@H]2S[C@]21Oc1ccc2ccnnc2n1: 10
FC(F)(F)O[C@H]1CCCC[C@@H]2S[C@@]12Oc1ccc2ccnnc2n1: 55
FC(F)(F)O[C@H]1CCCC[C@H]2S[C@@]21Oc1ccc2ccnnc2n1: 58

**C10H6N6O (±1.1 kJ/mol)**

C(=N\c1ncc2ccccc2n1)/c1nnon1: 0
C(=N/c1ncc2ccccc2n1)/c1nnon1: 8

**C7H13N3O8S2 (±1.3 kJ/mol)**

NS(=O)(=O)[C@@]1(C(=O)O)CO[C@@]2(S(N)(=O)=O)COCN[C@@H]12: 0
NS(=O)(=O)[C@]12COCN[C@H]1[C@](C(=O)O)(S(N)(=O)=O)CO2: 5
NS(=O)(=O)[C@@]1(C(=O)O)CO[C@@]2(S(N)(=O)=O)COCN[C@H]12: 35
NS(=O)(=O)[C@]12COCN[C@@H]1[C@](C(=O)O)(S(N)(=O)=O)CO2: 45